Conformers, computed (isolated molecules, atoms numbered as in the SMILES, hydrogens last, ±0.4 kJ/mol)

COC[C@@H](C)SC:

conformer  shape                                                 ΔE (kJ/mol)
1          C1-O2-C3-C4 -178°; O2-C3-C4-C5 66°; C3-C4-S6-C7 76°   0.0
2          C1-O2-C3-C4 180°; O2-C3-C4-C5 175°; C3-C4-S6-C7 80°   1.8
3          C1-O2-C3-C4 -179°; O2-C3-C4-C5 57°; C3-C4-S6-C7 -74°  2.8
4          C1-O2-C3-C4 -180°; O2-C3-C4-C5 60°; C3-C4-S6-C7 167°  2.8
5          C1-O2-C3-C4 179°; O2-C3-C4-C5 -59°; C3-C4-S6-C7 -80°  4.0

CC(=O)C[C@@H]1CCO1:

conformer  shape                                ΔE (kJ/mol)
1          C1-C2-C4-C5 95°; C2-C4-C5-C6 51°     0.0
2          C1-C2-C4-C5 98°; C2-C4-C5-C6 52°     0.1
3          C1-C2-C4-C5 -178°; C2-C4-C5-C6 -72°  1.2
4          C1-C2-C4-C5 -92°; C2-C4-C5-C6 172°   1.8

NC(=O)CNC(=O)c1cccc(F)c1:

conformer  shape                                                                                                                    ΔE (kJ/mol)
1          H15-N1-C2-O3 -175°; N1-C2-C4-N5 -69°; C2-C4-N5-C6 84°; C4-N5-C6-O7 -2°; N5-C6-C8-C9 25°; hydrogen bond N1-H···O7 2.05 Å  0.0
2          H15-N1-C2-O3 -5°; N1-C2-C4-N5 -69°; C2-C4-N5-C6 82°; C4-N5-C6-O7 0°; N5-C6-C8-C9 156°; hydrogen bond N1-H···O7 2.03 Å    0.0
3          H15-N1-C2-O3 -177°; N1-C2-C4-N5 -174°; C2-C4-N5-C6 -175°; C4-N5-C6-O7 -2°; N5-C6-C8-C9 -163°                             1.7

C[Si](C)(C)CC[C@@H](Cl)C=O:

conformer  shape                                                                        ΔE (kJ/mol)
1          C1-Si2-C5-C6 59°; Si2-C5-C6-C7 -179°; C5-C6-C7-Cl8 175°; C6-C7-C9-O10 109°   0.0
2          C1-Si2-C5-C6 -179°; Si2-C5-C6-C7 179°; C5-C6-C7-Cl8 63°; C6-C7-C9-O10 99°    0.5
3          C1-Si2-C5-C6 178°; Si2-C5-C6-C7 178°; C5-C6-C7-Cl8 169°; C6-C7-C9-O10 -1°    1.1
4          C1-Si2-C5-C6 -81°; Si2-C5-C6-C7 61°; C5-C6-C7-Cl8 60°; C6-C7-C9-O10 99°      3.5
5          C1-Si2-C5-C6 -159°; Si2-C5-C6-C7 -67°; C5-C6-C7-Cl8 177°; C6-C7-C9-O10 110°  4.4

C1CCC(NC[C@@H]2CN[C@H]3CCCCC[C@@H]3C2)CC1:

conformer  shape                                                                                                                                           ΔE (kJ/mol)
1          C3-C4-N5-C6 -72°; C4-N5-C6-C7 -175°; N5-C6-C7-C8 -172°; N5 on C4 equatorial; C6 on C7 equatorial; C11 on C10 equatorial; C15 on C16 equatorial  0.0
2          C3-C4-N5-C6 -65°; C4-N5-C6-C7 -53°; N5-C6-C7-C8 -56°; N5 on C4 equatorial; C6 on C7 equatorial; C11 on C10 equatorial; C15 on C16 equatorial    1.0
3          C3-C4-N5-C6 -79°; C4-N5-C6-C7 172°; N5-C6-C7-C8 61°; N5 on C4 equatorial; C6 on C7 equatorial; C11 on C10 equatorial; C15 on C16 equatorial     2.6
4          C3-C4-N5-C6 55°; C4-N5-C6-C7 174°; N5-C6-C7-C8 -63°; N5 on C4 equatorial; C6 on C7 equatorial; C11 on C10 equatorial; C15 on C16 equatorial     6.4
5          C3-C4-N5-C6 157°; C4-N5-C6-C7 179°; N5-C6-C7-C8 -62°                                                                                            14.3

CCOc1ccnc(N(C)C)n1:

conformer  shape                                                   ΔE (kJ/mol)
1          C1-C2-O3-C4 179°; C2-O3-C4-C5 -180°; N7-C8-N9-C10 13°   0.0
2          C1-C2-O3-C4 81°; C2-O3-C4-C5 -179°; N7-C8-N9-C10 -169°  1.4
3          C1-C2-O3-C4 81°; C2-O3-C4-C5 -178°; N7-C8-N9-C10 167°   1.5